Computed bonds broken and formed (isolated molecules, 298.15 K, bond dissociation enthalpies in kcal/mol, ±0.5 kcal/mol)

C#CN(S)C(=O)O + CCl → C#CN(SC)C(=O)O + Cl
Broken: S-H in C#CN(S)C(=O)O 73.2, C-Cl in CCl 83.6
Formed: S-C in C#CN(SC)C(=O)O 65.7, H-Cl in Cl 103.0
ΔH = 156.8 - 168.7 = -11.9 kcal/mol

C=CCNC(=O)O + F → O=C(O)NCF + C=C
Broken: C-C in C=CCNC(=O)O 94.3, F-H in F 136.3
Formed: C-F in O=C(O)NCF 110.3, C-H in C=C 110.5
ΔH = 230.6 - 220.8 = 9.8 kcal/mol